Calculated heats of reaction (gas phase, 298.15 K, machine-learned potential, ±0.02 eV):

reaction,type,reaction enthalpy (eV)
CC(=O)NCOCO + ClCl ⇌ O=C(CCl)NCOCO + Cl,chlorination of a saturated carbon,-1.003
CC(=O)NCOCO + ClCl ⇌ CC(=O)NC(Cl)OCO + Cl,chlorination of a saturated carbon,-1.237
CC(=O)NCOCO + C ⇌ CC + O=CNCOCO,exchange of groups with methane,0.405
CC(=O)NCOCO ⇌ CC(=O)NCOC=O + [H][H],loss of hydrogen from the alcohol,0.273
NC(=O)c1ccoc1 + O[N+](=O)[O-] ⇌ NC(=O)c1ccoc1[N+](=O)[O-] + O,nitration of the aromatic ring with nitric acid,-1.069
NC(=O)c1ccoc1 + O ⇌ N + O=C(O)c1ccoc1,hydrolysis of the C(=O)-N bond,-0.009
NC(=O)c1ccoc1 + ClCl ⇌ NC(=O)c1ccoc1Cl + Cl,chlorination of the aromatic ring,-1.178
CC1=NNCC1 + ClCl ⇌ CC1=NNCC1Cl + Cl,chlorination of a saturated carbon,-1.273
CC1=NNCC1 + [H][H] ⇌ CC1CCNN1,hydrogenation of the C=N bond,-0.359
CC1=NNCC1 + ClCl ⇌ CC1=NNC(Cl)C1 + Cl,chlorination of a saturated carbon,-1.501
CC(C)C(Br)CO + Cl ⇌ CC(C)C(Cl)CO + Br,exchange of bromine for chlorine,0.087
CC(C)C(Br)CO + ClCl ⇌ CC(C)C(Br)C(O)Cl + Cl,chlorination of a saturated carbon,-1.410
CC(C)C(Br)CO ⇌ C=C(Br)C(C)C + O,loss of water,0.423
CC(C)C(Br)CO + C ⇌ CC(C)C(C)Br + CO,exchange of groups with methane,0.276
Oc1cscc1S + O[N+](=O)[O-] ⇌ O=[N+]([O-])c1scc(S)c1O + O,nitration of the aromatic ring with nitric acid,-1.323
Oc1cscc1S + O[N+](=O)[O-] ⇌ O=[N+]([O-])c1scc(O)c1S + O,nitration of the aromatic ring with nitric acid,-1.080
Oc1cscc1S + ClCl ⇌ Oc1csc(Cl)c1S + Cl,chlorination of the aromatic ring,-1.083
Oc1cscc1S + ClCl ⇌ Oc1c(S)csc1Cl + Cl,chlorination of the aromatic ring,-1.052
CC1COC(C(N)=O)C1 + C ⇌ CC1COC(C)C1 + NC=O,exchange of groups with methane,0.418
CC1COC(C(N)=O)C1 + O ⇌ CC1COC(C(=O)O)C1 + N,hydrolysis of the C(=O)-N bond,0.157
CC1COC(C(N)=O)C1 + ClCl ⇌ CC1COC(Cl)(C(N)=O)C1 + Cl,chlorination of a saturated carbon,-1.362
CC1COC(C(N)=O)C1 + ClCl ⇌ CC1COC(C(N)=O)C1Cl + Cl,chlorination of a saturated carbon,-1.281
CN(C)C#[N+][O-] + ClCl ⇌ CN(C#[N+][O-])CCl + Cl,chlorination of a saturated carbon,-1.190
C#CCC(F)F + C ⇌ C#CCC + FCF,exchange of groups with methane,0.326
C#CCC(F)F + [H][H] ⇌ C=CCC(F)F,hydrogenation of the C#C bond to C=C,-1.804
C#CCC(F)F + C ⇌ C#C + CCC(F)F,exchange of groups with methane,0.206
C#CCC(F)F + ClCl ⇌ C#CC(Cl)C(F)F + Cl,chlorination of a saturated carbon,-1.001
COCC(N)=S + ClCl ⇌ NC(=S)COCCl + Cl,chlorination of a saturated carbon,-1.342
COCC(N)=S + C ⇌ CCOC + NC=S,exchange of groups with methane,0.372
COCC(N)=S + ClCl ⇌ COC(Cl)C(N)=S + Cl,chlorination of a saturated carbon,-1.303
CN(C)CC(=O)CN + CN ⇌ CN=C(CN)CN(C)C + O,imine formation with methylamine,0.002
CN(C)CC(=O)CN + C ⇌ CCN + CN(C)CC=O,exchange of groups with methane,0.441
CN(C)CC(=O)CN + C#N ⇌ CN(C)CC(O)(C#N)CN,addition of hydrogen cyanide to the carbonyl group,-0.643
CN(C)CC(=O)CN + [H][H] ⇌ CN(C)CC(O)CN,hydrogenation of the C=O bond,-0.761
C=CC(C=O)CCl + O ⇌ O=CC(CCl)CCO,addition of water to the C=C bond,-0.416
C=CC(C=O)CCl + CN ⇌ C=CC(C=NC)CCl + O,imine formation with methylamine,-0.256
C=CC(C=O)CCl + NO ⇌ C=CC(C=NO)CCl + O,oxime formation,-0.563
C=CC(C=O)CCl + O ⇌ C=CC(CCl)C(O)O,hydration of the carbonyl group,-0.414
NCCC(N)CCl + C ⇌ CC(N)CCl + CCN,exchange of groups with methane,0.135
NCCC(N)CCl + ClCl ⇌ NCC(Cl)C(N)CCl + Cl,chlorination of a saturated carbon,-1.353
NCCC(N)CCl + O ⇌ NCCC(N)CO + Cl,exchange of chlorine for hydroxyl,0.215
NCCC(N)CCl ⇌ C=C(N)CCN + Cl,loss of hydrogen chloride,0.358